Conformers (calculated, isolated molecules, atoms numbered as in the SMILES, hydrogens last, from a machine-learned potential, ±0.4 kJ/mol)

**c1cc(O[C@H]2CS[C@H]3CC[C@@H]23)ncn1**

conformer,shape,relative energy (kJ/mol)
1,C2-C3-O4-C5 -179°; C3-O4-C5-C6 165°,0.0
2,C2-C3-O4-C5 -179°; C3-O4-C5-C6 77°,0.6
3,C2-C3-O4-C5 179°; C3-O4-C5-C6 172°,6.2

**c1cc(O[C@H]2CS[C@@H]3CC[C@@H]32)ncn1**

conformer,shape,relative energy (kJ/mol)
1,C2-C3-O4-C5 -178°; C3-O4-C5-C6 77°,0.0
2,C2-C3-O4-C5 179°; C3-O4-C5-C6 163°,1.0
3,C2-C3-O4-C5 -179°; C3-O4-C5-C6 78°,6.8
4,C2-C3-O4-C5 -179°; C3-O4-C5-C6 154°,9.8

**c1cc(OC[C@]23CCCC[C@H]2SCSC3)cnn1**

conformer,shape,relative energy (kJ/mol)
1,C2-C3-O4-C5 3°; C3-O4-C5-C6 179°; O4-C5-C6-C7 -64°,0.0
2,C2-C3-O4-C5 -177°; C3-O4-C5-C6 179°; O4-C5-C6-C7 -64°,2.3
3,C2-C3-O4-C5 0°; C3-O4-C5-C6 180°; O4-C5-C6-C7 -55°,3.5
4,C2-C3-O4-C5 -1°; C3-O4-C5-C6 -178°; O4-C5-C6-C7 59°,4.4
5,C2-C3-O4-C5 179°; C3-O4-C5-C6 -180°; O4-C5-C6-C7 -56°,5.4

**c1cc(OC[C@]23CCCC[C@@H]2SCSC3)cnn1**

conformer,shape,relative energy (kJ/mol)
1,C2-C3-O4-C5 2°; C3-O4-C5-C6 179°; O4-C5-C6-C7 -56°; C5 on C6 axial; C15 on C6 equatorial; S12 on C11 equatorial; C5 on C6 axial; C7 on C6 equatorial; C10 on C11 equatorial,0.0
2,C2-C3-O4-C5 179°; C3-O4-C5-C6 -178°; O4-C5-C6-C7 -59°; C5 on C6 axial; C15 on C6 equatorial; S12 on C11 equatorial; C5 on C6 axial; C7 on C6 equatorial; C10 on C11 equatorial,3.0
3,C2-C3-O4-C5 0°; C3-O4-C5-C6 -180°; O4-C5-C6-C7 60°; C5 on C6 axial; C15 on C6 equatorial; S12 on C11 equatorial; C5 on C6 axial; C7 on C6 equatorial; C10 on C11 equatorial,10.2

**c1cc(OC[C@H]2CC[C@@H]3CCCC[C@H]3C2)ncn1**

conformer,shape,relative energy (kJ/mol)
1,C2-C3-O4-C5 180°; C3-O4-C5-C6 178°; O4-C5-C6-C7 175°; C5 on C6 equatorial; C10 on C9 equatorial; C13 on C14 equatorial; C8 on C9 equatorial; C15 on C14 equatorial,0.0
2,C2-C3-O4-C5 179°; C3-O4-C5-C6 -178°; O4-C5-C6-C7 61°; C5 on C6 equatorial; C10 on C9 equatorial; C13 on C14 equatorial; C8 on C9 equatorial; C15 on C14 equatorial,0.1
3,C2-C3-O4-C5 179°; C3-O4-C5-C6 -82°; O4-C5-C6-C7 178°; C5 on C6 equatorial; C10 on C9 equatorial; C13 on C14 equatorial; C8 on C9 equatorial; C15 on C14 equatorial,0.3
4,C2-C3-O4-C5 -180°; C3-O4-C5-C6 180°; O4-C5-C6-C7 -63°; C5 on C6 equatorial; C10 on C9 equatorial; C13 on C14 equatorial; C8 on C9 equatorial; C15 on C14 equatorial,1.3
5,C2-C3-O4-C5 179°; C3-O4-C5-C6 -103°; O4-C5-C6-C7 64°; C5 on C6 equatorial; C10 on C9 equatorial; C13 on C14 equatorial; C8 on C9 equatorial; C15 on C14 equatorial,3.7

**c1cc(OC[C@H]2CCCOCC2)ncn1**

conformer,shape,relative energy (kJ/mol)
1,C2-C3-O4-C5 -180°; C3-O4-C5-C6 -180°; O4-C5-C6-C7 64°,0.0
2,C2-C3-O4-C5 180°; C3-O4-C5-C6 179°; O4-C5-C6-C7 175°,0.1
3,C2-C3-O4-C5 180°; C3-O4-C5-C6 -82°; O4-C5-C6-C7 177°,0.3
4,C2-C3-O4-C5 -178°; C3-O4-C5-C6 83°; O4-C5-C6-C7 63°,1.3
5,C2-C3-O4-C5 178°; C3-O4-C5-C6 -81°; O4-C5-C6-C7 180°,1.6